**Conformers, computed (isolated molecules, atoms numbered as in the SMILES, hydrogens last, from a machine-learned potential, ±0.4 kJ/mol)**

CC(C)CC(=O)/C=C\O

conformer: shape, relative energy (kJ/mol)
1: C1-C2-C4-C5 -67°; C2-C4-C5-O6 -23°; C4-C5-C7-C8 178°; C7-C8-O9-H21 0°; hydrogen bond O9-H···O6 1.68 Å, 0.00
2: C1-C2-C4-C5 -177°; C2-C4-C5-O6 -108°; C4-C5-C7-C8 -178°; C7-C8-O9-H21 0°; hydrogen bond O9-H···O6 1.67 Å, 0.52
3: C1-C2-C4-C5 -62°; C2-C4-C5-O6 -60°; C4-C5-C7-C8 -179°; C7-C8-O9-H21 0°; hydrogen bond O9-H···O6 1.66 Å, 0.83
4: C1-C2-C4-C5 63°; C2-C4-C5-O6 -86°; C4-C5-C7-C8 -180°; C7-C8-O9-H21 0°; hydrogen bond O9-H···O6 1.67 Å, 4.84
5: C1-C2-C4-C5 63°; C2-C4-C5-O6 0°; C4-C5-C7-C8 -180°; C7-C8-O9-H21 0°; hydrogen bond O9-H···O6 1.69 Å, 6.60

CO[C@]1(B(O)O)O[C@]2(OC)SCC[C@H]2S1

1: C1-O2-C3-B4 179°; O2-C3-B4-O5 -6°; C3-B4-O5-H19 1°; C3-B4-O6-H20 -3°; O7-C8-O9-C10 -66°; hydrogen bond O5-H···O2 2.17 Å; hydrogen bond O6-H···O9 2.11 Å, 0.00
2: C1-O2-C3-B4 -177°; O2-C3-B4-O5 -155°; C3-B4-O5-H19 -178°; C3-B4-O6-H20 -7°; O7-C8-O9-C10 -63°; hydrogen bond O6-H···O2 2.19 Å, 11.39

CO[C@]1(B(O)O)O[C@]2(OC)SCC[C@@H]2S1

1: C1-O2-C3-B4 179°; O2-C3-B4-O5 -158°; C3-B4-O5-H19 5°; C3-B4-O6-H20 -6°; O7-C8-O9-C10 -63°; hydrogen bond O5-H···O9 1.88 Å; hydrogen bond O6-H···O2 2.23 Å, 0.00
2: C1-O2-C3-B4 66°; O2-C3-B4-O5 37°; C3-B4-O5-H19 -3°; C3-B4-O6-H20 1°; O7-C8-O9-C10 -67°; hydrogen bond O6-H···O7 2.29 Å, 6.44
3: C1-O2-C3-B4 59°; O2-C3-B4-O5 -139°; C3-B4-O5-H19 1°; C3-B4-O6-H20 176°; O7-C8-O9-C10 -60°; hydrogen bond O5-H···O7 2.19 Å, 9.41
4: C1-O2-C3-B4 -56°; O2-C3-B4-O5 -115°; C3-B4-O5-H19 -178°; C3-B4-O6-H20 175°; O7-C8-O9-C10 -57°, 45.24

CO[C@]1(B(O)O)O[C@@]2(OC)SCC[C@H]2S1

1: C1-O2-C3-B4 -179°; O2-C3-B4-O5 -161°; C3-B4-O5-H19 0°; C3-B4-O6-H20 -7°; O7-C8-O9-C10 -47°; hydrogen bond O6-H···O2 2.16 Å, 0.00
2: C1-O2-C3-B4 176°; O2-C3-B4-O5 -67°; C3-B4-O5-H19 -3°; C3-B4-O6-H20 9°; O7-C8-O9-C10 63°, 1.13
3: C1-O2-C3-B4 178°; O2-C3-B4-O5 176°; C3-B4-O5-H19 177°; C3-B4-O6-H20 1°; O7-C8-O9-C10 62°; hydrogen bond O6-H···O2 2.10 Å, 3.75
4: C1-O2-C3-B4 179°; O2-C3-B4-O5 -145°; C3-B4-O5-H19 0°; C3-B4-O6-H20 176°; O7-C8-O9-C10 -179°, 7.07
5: C1-O2-C3-B4 -66°; O2-C3-B4-O5 -37°; C3-B4-O5-H19 1°; C3-B4-O6-H20 -4°; O7-C8-O9-C10 58°, 11.01

CCSc1c(NCc2cnns2)cncc1OC

1: C1-C2-S3-C4 64°; C2-S3-C4-C5 -110°; C4-C5-N6-C7 -159°; C5-N6-C7-C8 58°; N6-C7-C8-C9 -144°, 0.00
2: C1-C2-S3-C4 -63°; C2-S3-C4-C5 111°; C4-C5-N6-C7 150°; C5-N6-C7-C8 -56°; N6-C7-C8-C9 127°, 0.45
3: C1-C2-S3-C4 -65°; C2-S3-C4-C5 -78°; C4-C5-N6-C7 -162°; C5-N6-C7-C8 -86°; N6-C7-C8-C9 -12°, 1.02
4: C1-C2-S3-C4 67°; C2-S3-C4-C5 81°; C4-C5-N6-C7 157°; C5-N6-C7-C8 -57°; N6-C7-C8-C9 148°, 1.47
5: C1-C2-S3-C4 -180°; C2-S3-C4-C5 -108°; C4-C5-N6-C7 -160°; C5-N6-C7-C8 65°; N6-C7-C8-C9 10°, 3.33

C/N=C(/N)Cc1ccc(N)cc1

1: N2-C3-N4-H16 14°; N2-C3-C5-C6 -146°; C3-C5-C6-C7 -106°; C8-C9-N10-H22 -157°, 0.00
2: N2-C3-N4-H16 154°; N2-C3-C5-C6 -171°; C3-C5-C6-C7 90°; C8-C9-N10-H22 -26°, 0.03
3: N2-C3-N4-H16 -14°; N2-C3-C5-C6 135°; C3-C5-C6-C7 -68°; C8-C9-N10-H22 -156°, 0.21
4: N2-C3-N4-H16 14°; N2-C3-C5-C6 -128°; C3-C5-C6-C7 -116°; C8-C9-N10-H22 -27°, 0.38
5: N2-C3-N4-H16 16°; N2-C3-C5-C6 -111°; C3-C5-C6-C7 45°; C8-C9-N10-H22 157°, 0.84